# Calculated vibrations of CO/C=C/C=N/[C@H]1CO1, C6H9NO2 (isolated molecules, harmonic)

Frequencies (harmonic, cm-1): 67, 77, 107, 167, 210, 237, 274, 370, 401, 429, 497, 580, 701, 806, 848, 874, 962, 971, 985, 1019, 1097, 1118, 1156, 1174, 1184, 1197, 1216, 1261, 1286, 1294, 1356, 1405, 1409, 1478, 1504, 1515, 1524, 1674, 1698, 3033, 3073, 3105, 3111, 3163, 3170, 3195, 3210, 3220
Zero-point energy: 92.1 kcal/mol
Entropy at 298.15 K (vibrations below 60 cm^-1 counted as 60): 398.1 J/(mol K)
Rotational constants (GHz): 6.710, 0.568, 0.545